Conformers of CS(=O)(=O)c1cccc(NC[N+](=O)[O-])c1, calculated (isolated molecules, atoms numbered as in the SMILES, hydrogens last, ±0.4 kJ/mol)

conformer	shape	ΔE (kJ/mol)
1	C1-S2-C5-C6 -93°; C8-C9-N10-C11 166°; C9-N10-C11-N12 -64°; N10-C11-N12-O13 -27°	0.00
2	C1-S2-C5-C6 84°; C8-C9-N10-C11 -13°; C9-N10-C11-N12 -66°; N10-C11-N12-O13 -27°	1.28
3	C1-S2-C5-C6 -88°; C8-C9-N10-C11 -10°; C9-N10-C11-N12 -66°; N10-C11-N12-O13 -27°	2.76